Effects of one substituent (calculated, gas phase):

Length of the C-C bond

substituent                molecule                              length of the C-C bond (Å)
allyl                      C=CCc1cccc(CCl)c1                     1.493
ethyl                      CCc1cccc(CCl)c1                       1.493
isopropyl                  CC(C)c1cccc(CCl)c1                    1.493
methyl                     Cc1cccc(CCl)c1                        1.493
propargyl                  C#CCc1cccc(CCl)c1                     1.493
benzyl                     ClCc1cccc(Cc2ccccc2)c1                1.493
4-aminophenyl              Nc1ccc(-c2cccc(CCl)c2)cc1             1.493
2-oxopropyl                CC(=O)Cc1cccc(CCl)c1                  1.493
carboxymethyl              O=C(O)Cc1cccc(CCl)c1                  1.493
methoxymethyl              COCc1cccc(CCl)c1                      1.493
4-fluorophenyl             Fc1ccc(-c2cccc(CCl)c2)cc1             1.493
chloromethyl               ClCc1cccc(CCl)c1                      1.493
phenyl                     ClCc1cccc(-c2ccccc2)c1                1.494
phenoxy                    ClCc1cccc(Oc2ccccc2)c1                1.494
difluoromethyl             FC(F)c1cccc(CCl)c1                    1.494
4-pyridyl                  ClCc1cccc(-c2ccncc2)c1                1.494
hydroxy                    Oc1cccc(CCl)c1                        1.494
vinyl                      C=Cc1cccc(CCl)c1                      1.494
fluoromethyl               FCc1cccc(CCl)c1                       1.494
propynyl                   CC#Cc1cccc(CCl)c1                     1.494
mercapto                   Sc1cccc(CCl)c1                        1.494
carboxy                    O=C(O)c1cccc(CCl)c1                   1.494
4-(trifluoromethyl)phenyl  FC(F)(F)c1ccc(-c2cccc(CCl)c2)cc1      1.494
dimethoxyphosphoryloxy     COP(=O)(OC)Oc1cccc(CCl)c1             1.494
methoxycarbonyl            COC(=O)c1cccc(CCl)c1                  1.494
phosphonooxy               O=P(O)(O)Oc1cccc(CCl)c1               1.494
nitrooxy                   O=[N+]([O-])Oc1cccc(CCl)c1            1.494
cyano                      N#Cc1cccc(CCl)c1                      1.494
4-nitrophenyl              O=[N+]([O-])c1ccc(-c2cccc(CCl)c2)cc1  1.495

Length of the C-N bond

substituent      molecule                    length of the C-N bond (Å)
dimethylamino    CN(C)CS(=O)(=O)NCCN         1.457
mercapto         NCCNS(=O)(=O)CS             1.457
ethynyl          C#CCS(=O)(=O)NCCN           1.458
bromo            NCCNS(=O)(=O)CBr            1.458
nitro            NCCNS(=O)(=O)C[N+](=O)[O-]  1.459
carboxy          NCCNS(=O)(=O)CC(=O)O        1.459
methoxycarbonyl  COC(=O)CS(=O)(=O)NCCN       1.459
methoxy          COCS(=O)(=O)NCCN            1.459
benzyl           NCCNS(=O)(=O)CCc1ccccc1     1.460
acetamido        CC(=O)NCS(=O)(=O)NCCN       1.460
formyl           NCCNS(=O)(=O)CC=O           1.461
acetyl           CC(=O)CS(=O)(=O)NCCN        1.461
tert-butyl       CC(C)(C)CS(=O)(=O)NCCN      1.462
isopropyl        CC(C)CS(=O)(=O)NCCN         1.462
methyl           CCS(=O)(=O)NCCN             1.462
amino            NCCNS(=O)(=O)CN             1.462
cyclopropyl      NCCNS(=O)(=O)CC1CC1         1.462
H                CS(=O)(=O)NCCN              1.462
vinyl            C=CCS(=O)(=O)NCCN           1.462
ethyl            CCCS(=O)(=O)NCCN            1.462
trifluoromethyl  NCCNS(=O)(=O)CC(F)(F)F      1.463
fluoro           NCCNS(=O)(=O)CF             1.463
chloro           NCCNS(=O)(=O)CCl            1.463
methylthio       CSCS(=O)(=O)NCCN            1.464
phenyl           NCCNS(=O)(=O)Cc1ccccc1      1.464
hydroxy          NCCNS(=O)(=O)CO             1.464
cyano            N#CCS(=O)(=O)NCCN           1.465
carbamoyl        NCCNS(=O)(=O)CC(N)=O        1.465
aminomethyl      NCCNS(=O)(=O)CCN            1.465
hydroxymethyl    NCCNS(=O)(=O)CCO            1.467
methylsulfonyl   CS(=O)(=O)CS(=O)(=O)NCCN    1.472
acetoxy          CC(=O)OCS(=O)(=O)NCCN       1.472

Length of the C-S bond

substituent      molecule                            length of the C-S bond (Å)
nitro            Nc1cccc(S(=O)(=O)NC[N+](=O)[O-])c1  1.756
bromo            Nc1cccc(S(=O)(=O)NCBr)c1            1.759
cyano            N#CCNS(=O)(=O)c1cccc(N)c1           1.759
hydroxy          Nc1cccc(S(=O)(=O)NCO)c1             1.759
chloro           Nc1cccc(S(=O)(=O)NCCl)c1            1.759
fluoro           Nc1cccc(S(=O)(=O)NCF)c1             1.761
phenyl           Nc1cccc(S(=O)(=O)NCc2ccccc2)c1      1.761
methylsulfonyl   CS(=O)(=O)CNS(=O)(=O)c1cccc(N)c1    1.761
hydroxymethyl    Nc1cccc(S(=O)(=O)NCCO)c1            1.761
amino            NCNS(=O)(=O)c1cccc(N)c1             1.762
carboxy          Nc1cccc(S(=O)(=O)NCC(=O)O)c1        1.763
ethynyl          C#CCNS(=O)(=O)c1cccc(N)c1           1.763
trifluoromethyl  Nc1cccc(S(=O)(=O)NCC(F)(F)F)c1      1.763
methoxycarbonyl  COC(=O)CNS(=O)(=O)c1cccc(N)c1       1.764
formyl           Nc1cccc(S(=O)(=O)NCC=O)c1           1.764
acetyl           CC(=O)CNS(=O)(=O)c1cccc(N)c1        1.764
mercapto         Nc1cccc(S(=O)(=O)NCS)c1             1.764
methylthio       CSCNS(=O)(=O)c1cccc(N)c1            1.765
methoxy          COCNS(=O)(=O)c1cccc(N)c1            1.765
carbamoyl        NC(=O)CNS(=O)(=O)c1cccc(N)c1        1.766
vinyl            C=CCNS(=O)(=O)c1cccc(N)c1           1.766
tert-butyl       CC(C)(C)CNS(=O)(=O)c1cccc(N)c1      1.766
isopropyl        CC(C)CNS(=O)(=O)c1cccc(N)c1         1.766
methyl           CCNS(=O)(=O)c1cccc(N)c1             1.766
ethyl            CCCNS(=O)(=O)c1cccc(N)c1            1.766
H                CNS(=O)(=O)c1cccc(N)c1              1.766
cyclopropyl      Nc1cccc(S(=O)(=O)NCC2CC2)c1         1.767
dimethylamino    CN(C)CNS(=O)(=O)c1cccc(N)c1         1.767
acetoxy          CC(=O)OCNS(=O)(=O)c1cccc(N)c1       1.767
aminomethyl      NCCNS(=O)(=O)c1cccc(N)c1            1.768
acetamido        CC(=O)NCNS(=O)(=O)c1cccc(N)c1       1.770